**Computed conformers (gas phase, atoms numbered as in the SMILES, hydrogens last, from a machine-learned potential, ±0.1 kcal/mol)**

C#CC[C@H](Cl)[C@@H]1CC[C@@](C)(C#Cc2ccc3cncnc3c2)C1

conformer	shape	ΔE (kcal/mol)
1	C2-C3-C4-Cl5 -177°; C3-C4-C6-C7 179°	0.00
2	C2-C3-C4-Cl5 -65°; C3-C4-C6-C7 -179°	1.18
3	C2-C3-C4-Cl5 -66°; C3-C4-C6-C7 180°	1.25
4	C2-C3-C4-Cl5 -65°; C3-C4-C6-C7 -180°	1.25
5	C2-C3-C4-Cl5 69°; C3-C4-C6-C7 -61°	1.48

C#CC[C@H](NC)Oc1nc(CC)nnc1SC

conformer	shape	ΔE (kcal/mol)
1	C2-C3-C4-N5 -171°; C3-C4-N5-C6 -63°; C3-C4-O7-C8 -165°; C4-O7-C8-N9 -2°; N9-C10-C11-C12 66°	0.00
2	C2-C3-C4-N5 -64°; C3-C4-N5-C6 166°; C3-C4-O7-C8 -83°; C4-O7-C8-N9 6°; N9-C10-C11-C12 -70°	2.09
3	C2-C3-C4-N5 54°; C3-C4-N5-C6 71°; C3-C4-O7-C8 -78°; C4-O7-C8-N9 -1°; N9-C10-C11-C12 63°	3.80
4	C2-C3-C4-N5 -173°; C3-C4-N5-C6 -40°; C3-C4-O7-C8 -156°; C4-O7-C8-N9 9°; N9-C10-C11-C12 -69°	4.28

C#CC[C@H](O)[C@]12N[C@@]1(C(=O)NC(=O)OC)CNC[C@@H]2CCO

conformer	shape	ΔE (kcal/mol)
1	C2-C3-C4-O5 179°; C3-C4-O5-H27 172°; C3-C4-C6-N7 -91°; N7-C8-C9-O10 -149°; C8-C9-N11-C12 -178°; hydrogen bond O5-H···O10 2.29 Å; hydrogen bond N11-H···N7 2.22 Å; hydrogen bond O22-H···O5 2.00 Å	0.00
2	C2-C3-C4-O5 72°; C3-C4-O5-H27 -79°; C3-C4-C6-N7 155°; N7-C8-C9-O10 -7°; C8-C9-N11-C12 176°; hydrogen bond O5-H···O10 1.85 Å; hydrogen bond N7-H···O5 2.26 Å; hydrogen bond N11-H···N17 2.22 Å	2.62
3	C2-C3-C4-O5 -158°; C3-C4-O5-H27 170°; C3-C4-C6-N7 -78°; N7-C8-C9-O10 -124°; C8-C9-N11-C12 3°; hydrogen bond O5-H···O10 2.07 Å	2.82
4	C2-C3-C4-O5 -59°; C3-C4-O5-H27 50°; C3-C4-C6-N7 149°; N7-C8-C9-O10 21°; C8-C9-N11-C12 -177°; hydrogen bond N7-H···O5 2.21 Å; hydrogen bond N11-H···N17 2.20 Å	4.17
5	C2-C3-C4-O5 -58°; C3-C4-O5-H27 48°; C3-C4-C6-N7 146°; N7-C8-C9-O10 -161°; C8-C9-N11-C12 -174°; hydrogen bond N11-H···N7 2.21 Å	4.23

C#CC[C@H](O)[C@@]12N[C@]1(C(=O)NC(=O)OC)CNC[C@@H]2CCO

conformer	shape	ΔE (kcal/mol)
1	C2-C3-C4-O5 -172°; C3-C4-O5-H27 76°; C3-C4-C6-N7 -18°; N7-C8-C9-O10 -35°; C8-C9-N11-C12 174°; hydrogen bond N11-H···O5 2.19 Å	0.00
2	C2-C3-C4-O5 -71°; C3-C4-O5-H27 -66°; C3-C4-C6-N7 -17°; N7-C8-C9-O10 145°; C8-C9-N11-C12 179°; hydrogen bond O5-H···O10 2.24 Å	0.67
3	C2-C3-C4-O5 45°; C3-C4-O5-H27 -45°; C3-C4-C6-N7 -156°; N7-C8-C9-O10 -6°; C8-C9-N11-C12 -179°; hydrogen bond N7-H···O10 2.25 Å; hydrogen bond O22-H···N7 2.02 Å	0.70
4	C2-C3-C4-O5 -60°; C3-C4-O5-H27 -74°; C3-C4-C6-N7 83°; N7-C8-C9-O10 -39°; C8-C9-N11-C12 -21°	1.54
5	C2-C3-C4-O5 -54°; C3-C4-O5-H27 47°; C3-C4-C6-N7 -152°; N7-C8-C9-O10 149°; C8-C9-N11-C12 -180°	1.57

C#CC[C@H](c1ccc(C(F)F)cc1)[C@H]1CCCOC1

conformer	shape	ΔE (kcal/mol)
1	C2-C3-C4-C5 76°; C3-C4-C5-C6 108°; C7-C8-C9-F10 59°; C3-C4-C14-C15 -176°; C4 on C14 axial	0.00
2	C2-C3-C4-C5 74°; C3-C4-C5-C6 -77°; C7-C8-C9-F10 -34°; C3-C4-C14-C15 -175°; C4 on C14 equatorial	0.04
3	C2-C3-C4-C5 -175°; C3-C4-C5-C6 -48°; C7-C8-C9-F10 135°; C3-C4-C14-C15 61°; C4 on C14 equatorial	0.77
4	C2-C3-C4-C5 -58°; C3-C4-C5-C6 -42°; C7-C8-C9-F10 -73°; C3-C4-C14-C15 66°; C4 on C14 equatorial	1.19
5	C2-C3-C4-C5 -153°; C3-C4-C5-C6 -62°; C7-C8-C9-F10 -44°; C3-C4-C14-C15 -179°; C4 on C14 equatorial	1.26

C#CC[C@H](c1ccc(C(F)F)cc1)[C@@H]1CCCOC1

conformer	shape	ΔE (kcal/mol)
1	C2-C3-C4-C5 74°; C3-C4-C5-C6 104°; C7-C8-C9-F10 -21°; C3-C4-C14-C15 -53°; C4 on C14 equatorial	0.00
2	C2-C3-C4-C5 -56°; C3-C4-C5-C6 -60°; C7-C8-C9-F10 30°; C3-C4-C14-C15 -52°; C4 on C14 axial	1.22
3	C2-C3-C4-C5 -173°; C3-C4-C5-C6 -45°; C7-C8-C9-F10 162°; C3-C4-C14-C15 -171°; C4 on C14 equatorial	1.32
4	C2-C3-C4-C5 -59°; C3-C4-C5-C6 137°; C7-C8-C9-F10 153°; C3-C4-C14-C15 -170°; C4 on C14 equatorial	1.45
5	C2-C3-C4-C5 -151°; C3-C4-C5-C6 116°; C7-C8-C9-F10 -29°; C3-C4-C14-C15 -56°; C4 on C14 equatorial	1.58